# Computed conformers (gas phase, atoms numbered as in the SMILES, hydrogens last, from a machine-learned potential, ±0.004 eV)

## CCO[C@]12CCC[C@@]1(OC[C@@H]1NCC[C@@H]3CCCC[C@@H]31)CCC2

conformer: shape | energy above the lowest (eV)
- 1: C1-C2-O3-C4 179°; C2-O3-C4-C5 -79°; C7-C8-O9-C10 53°; C8-O9-C10-C11 -177°; O9-C10-C11-N12 176°; C10 on C11 equatorial; C16 on C15 equatorial; C19 on C20 axial; C14 on C15 axial; C11 on C20 equatorial | 0.000
- 2: C1-C2-O3-C4 -173°; C2-O3-C4-C5 64°; C7-C8-O9-C10 -174°; C8-O9-C10-C11 177°; O9-C10-C11-N12 -72°; C10 on C11 equatorial; C16 on C15 equatorial; C19 on C20 axial; C14 on C15 axial; C11 on C20 equatorial | 0.035
- 3: C1-C2-O3-C4 175°; C2-O3-C4-C5 -80°; C7-C8-O9-C10 53°; C8-O9-C10-C11 160°; O9-C10-C11-N12 -78°; C10 on C11 equatorial; C16 on C15 equatorial; C19 on C20 axial; C14 on C15 axial; C11 on C20 equatorial | 0.125
- 4: C1-C2-O3-C4 -167°; C2-O3-C4-C5 -51°; C7-C8-O9-C10 -48°; C8-O9-C10-C11 -108°; O9-C10-C11-N12 -56° | 0.282
- 5: C1-C2-O3-C4 115°; C2-O3-C4-C5 49°; C7-C8-O9-C10 -166°; C8-O9-C10-C11 -72°; O9-C10-C11-N12 -55°; C10 on C11 equatorial; C16 on C15 equatorial; C19 on C20 axial; C14 on C15 axial; C11 on C20 equatorial | 0.296

## CCO[C@]12CCC[C@@]1(OC[C@@H]1NCC[C@H]3CCCC[C@@H]31)CCC2

- 1: C1-C2-O3-C4 -178°; C2-O3-C4-C5 -176°; C7-C8-O9-C10 -58°; C8-O9-C10-C11 176°; O9-C10-C11-N12 73°; C10 on C11 axial; C16 on C15 equatorial; C19 on C20 equatorial; C14 on C15 equatorial; C11 on C20 equatorial | 0.000
- 2: C1-C2-O3-C4 -173°; C2-O3-C4-C5 -52°; C7-C8-O9-C10 161°; C8-O9-C10-C11 -180°; O9-C10-C11-N12 62°; hydrogen bond N12-H···O9 2.25 Å | 0.049
- 3: C1-C2-O3-C4 169°; C2-O3-C4-C5 35°; C7-C8-O9-C10 79°; C8-O9-C10-C11 -151°; O9-C10-C11-N12 64° | 0.070
- 4: C1-C2-O3-C4 110°; C2-O3-C4-C5 -174°; C7-C8-O9-C10 -44°; C8-O9-C10-C11 174°; O9-C10-C11-N12 63° | 0.077

## CCO[C@]12CCC[C@@]1(OC[C@@H]1NCC[C@H]3CCCC[C@H]31)CCC2

- 1: C1-C2-O3-C4 157°; C2-O3-C4-C5 54°; C7-C8-O9-C10 60°; C8-O9-C10-C11 174°; O9-C10-C11-N12 -54°; C10 on C11 axial; C16 on C15 equatorial; C19 on C20 axial; C14 on C15 axial; C11 on C20 equatorial | 0.000
- 2: C1-C2-O3-C4 180°; C2-O3-C4-C5 60°; C7-C8-O9-C10 55°; C8-O9-C10-C11 173°; O9-C10-C11-N12 178°; C10 on C11 axial; C16 on C15 equatorial; C19 on C20 axial; C14 on C15 axial; C11 on C20 equatorial | 0.042
- 3: C1-C2-O3-C4 -172°; C2-O3-C4-C5 180°; C7-C8-O9-C10 -7°; C8-O9-C10-C11 -76°; O9-C10-C11-N12 -50°; C10 on C11 equatorial; C16 on C15 axial; C19 on C20 equatorial; C14 on C15 equatorial; C11 on C20 axial; hydrogen bond N12-H···O3 2.10 Å | 0.066
- 4: C1-C2-O3-C4 69°; C2-O3-C4-C5 -88°; C7-C8-O9-C10 -175°; C8-O9-C10-C11 -180°; O9-C10-C11-N12 -54°; C10 on C11 axial; C16 on C15 equatorial; C19 on C20 axial; C14 on C15 axial; C11 on C20 equatorial | 0.082
- 5: C1-C2-O3-C4 69°; C2-O3-C4-C5 -89°; C7-C8-O9-C10 59°; C8-O9-C10-C11 -174°; O9-C10-C11-N12 -174°; C10 on C11 axial; C16 on C15 equatorial; C19 on C20 axial; C14 on C15 axial; C11 on C20 equatorial | 0.195

## CCO[C@]12CCC[C@]1(OC[C@@H]1NCC[C@@H]3CCCC[C@@H]31)CCC2

- 1: C1-C2-O3-C4 -164°; C2-O3-C4-C5 -63°; C7-C8-O9-C10 -69°; C8-O9-C10-C11 119°; O9-C10-C11-N12 169° | 0.000
- 2: C1-C2-O3-C4 161°; C2-O3-C4-C5 -81°; C7-C8-O9-C10 -61°; C8-O9-C10-C11 -153°; O9-C10-C11-N12 60° | 0.031
- 3: C1-C2-O3-C4 -161°; C2-O3-C4-C5 -61°; C7-C8-O9-C10 -78°; C8-O9-C10-C11 149°; O9-C10-C11-N12 -76° | 0.054
- 4: C1-C2-O3-C4 160°; C2-O3-C4-C5 -81°; C7-C8-O9-C10 -80°; C8-O9-C10-C11 157°; O9-C10-C11-N12 -66° | 0.087
- 5: C1-C2-O3-C4 -62°; C2-O3-C4-C5 -44°; C7-C8-O9-C10 -64°; C8-O9-C10-C11 -161°; O9-C10-C11-N12 -65° | 0.218

## N#CCO[SiH2]c1ccc(C(F)(F)F)cc1

- 1: C2-C3-O4-Si5 53°; C3-O4-Si5-C6 42°; O4-Si5-C6-C7 -97°; C8-C9-C10-F11 84° | 0.000
- 2: C2-C3-O4-Si5 96°; C3-O4-Si5-C6 -54°; O4-Si5-C6-C7 125°; C8-C9-C10-F11 -165° | 0.027
- 3: C2-C3-O4-Si5 -64°; C3-O4-Si5-C6 108°; O4-Si5-C6-C7 107°; C8-C9-C10-F11 24° | 0.036
- 4: C2-C3-O4-Si5 72°; C3-O4-Si5-C6 -113°; O4-Si5-C6-C7 60°; C8-C9-C10-F11 75° | 0.036
- 5: C2-C3-O4-Si5 79°; C3-O4-Si5-C6 -159°; O4-Si5-C6-C7 59°; C8-C9-C10-F11 -151° | 0.064

## Nc1ccc(/N=C/C=C/CF)cc1

- 1: H14-N1-C2-C3 156°; C4-C5-N6-C7 144°; N6-C7-C8-C9 179°; C8-C9-C10-F11 -1° | 0.000
- 2: H14-N1-C2-C3 -157°; C4-C5-N6-C7 146°; N6-C7-C8-C9 -13°; C8-C9-C10-F11 126° | 0.113
- 3: H14-N1-C2-C3 28°; C4-C5-N6-C7 91°; N6-C7-C8-C9 -1°; C8-C9-C10-F11 -1° | 0.177